Proton affinities (computed, isolated molecules, 298.15 K, machine-learned potential, ±0.02 eV)

**CC(=O)Nc1nnoc1NCc1ncnc2ccccc12**

ion formed: atom; proton affinity (eV)
- CC(=O)Nc1nnoc1NCc1[nH+]cnc2ccccc12: N; 9.899
- CC(=O)Nc1nnoc1NCc1nc[nH+]c2ccccc12: N; 9.796
- CC(=[OH+])Nc1nnoc1NCc1ncnc2ccccc12: O; 9.667
- CC(=O)Nc1nnoc1[NH2+]Cc1ncnc2ccccc12: N; 9.492
- CC(=O)Nc1n[nH+]oc1NCc1ncnc2ccccc12: N; 9.411
- CC(=O)Nc1[nH+]noc1NCc1ncnc2ccccc12: N; 9.327

**NC(=O)CC1CCCCC1**

- NC(=[OH+])CC1CCCCC1: O; 9.251

**NCCC(F)F**

- [NH3+]CCC(F)F: N; 9.404

**CC(=Cc1cccs1)c1ccc(C#N)cc1**

- CC(=Cc1cccs1)c1ccc(C#[NH+])cc1: N; 8.647